## Tautomeric equilibria, calculated (gas phase, 298.15 K, from a machine-learned potential, ±0.5 kcal/mol)

| tautomer A | tautomer B | ΔH (A to B) (kcal/mol) | ΔG (A to B) (kcal/mol) | B at equilibrium (%) |
| --- | --- | --- | --- | --- |
| CC(C)C1NC(=O)C1CC#N | CC(C)C1N=C(O)C1CC#N | 16.0 | 16.3 | <1 |
| CC(C)C1NC(=O)C1CC#N | CC(C)C1NC(O)=C1CC#N | 29.5 | 29.8 | <1 |